# Computed reaction enthalpies from bond strengths (isolated molecules, 298.15 K, bond dissociation enthalpies in kJ/mol, ±2 kJ/mol)

CP(C)CC=C=O + [H][H] (hydrogen) -> C=C=O (ketene) + CP(C)C: ΔH -51 kJ/mol
  broken: C-C in CP(C)CC=C=O 365, H-H in [H][H] (hydrogen) 435
  formed: C-H in C=C=O (ketene) 443, C-H in CP(C)C 408

CS(=O)(=O)C(=C=O)CCC#N + S (hydrogen sulfide) -> N#CCCS + CS(=O)(=O)C=C=O: ΔH 24 kJ/mol
  broken: C-C in CS(=O)(=O)C(=C=O)CCC#N 402, S-H in S (hydrogen sulfide) 380
  formed: C-S in N#CCCS 315, C-H in CS(=O)(=O)C=C=O 443